Vibrations, calculated (isolated molecules, harmonic):

C1CC([C@H]2CO2)=NO1, C5H7NO2

Vibrational wavenumbers, cm⁻¹: 61, 113, 179, 193, 388, 463, 526, 626, 739, 839, 863, 890, 913, 922, 970, 1022, 1040, 1082, 1102, 1158, 1167, 1203, 1212, 1264, 1287, 1339, 1374, 1474, 1488, 1524, 1536, 1663, 3050, 3054, 3124, 3129, 3137, 3143, 3231
Zero-point energy: 313.9 kJ/mol
Entropy at 298.15 K (vibrations below 60 cm^-1 counted as 60): 354.5 J/(mol K)
Rotational constants (GHz): 5.420, 1.413, 1.225

C=C(C)C1=NOCC1, C6H9NO

Vibrational wavenumbers, cm⁻¹: 84, 122, 176, 205, 222, 357, 450, 474, 550, 585, 711, 745, 866, 892, 914, 929, 953, 971, 1021, 1036, 1071, 1084, 1152, 1205, 1250, 1306, 1374, 1407, 1445, 1448, 1482, 1490, 1501, 1524, 1610, 1680, 3050, 3050, 3058, 3119, 3120, 3140, 3140, 3156, 3246
Zero-point energy: 373.1 kJ/mol
Entropy at 298.15 K (vibrations below 60 cm^-1 counted as 60): 364.0 J/(mol K)
Rotational constants (GHz): 4.393, 1.539, 1.170

C=CCC1=NOCC1, C6H9NO

Vibrational wavenumbers, cm⁻¹: 57, 76, 126, 191, 306, 373, 406, 506, 570, 677, 777, 855, 885, 899, 924, 942, 967, 976, 1023, 1029, 1074, 1124, 1201, 1217, 1251, 1275, 1315, 1328, 1371, 1381, 1458, 1476, 1488, 1522, 1667, 1694, 3039, 3040, 3047, 3101, 3120, 3139, 3143, 3158, 3238
Zero-point energy: 373.4 kJ/mol
Entropy at 298.15 K (vibrations below 60 cm^-1 counted as 60): 370.7 J/(mol K)
Rotational constants (GHz): 5.195, 1.205, 1.067

CC(=O)C1=NOCC1, C5H7NO2

Vibrational wavenumbers, cm⁻¹: 56, 98, 106, 185, 207, 360, 476, 500, 597, 621, 731, 860, 881, 944, 964, 970, 1028, 1039, 1086, 1116, 1196, 1242, 1295, 1373, 1386, 1430, 1471, 1478, 1491, 1526, 1624, 1742, 3058, 3065, 3072, 3132, 3134, 3150, 3172
Zero-point energy: 310.2 kJ/mol
Entropy at 298.15 K (vibrations below 60 cm^-1 counted as 60): 370.8 J/(mol K)
Rotational constants (GHz): 4.556, 1.530, 1.173

CC(C)(C)C1=NOCC1, C7H13NO

Vibrational wavenumbers, cm⁻¹: 52, 124, 189, 213, 230, 277, 286, 326, 337, 343, 416, 466, 549, 580, 702, 833, 865, 901, 911, 950, 959, 966, 973, 1027, 1042, 1053, 1086, 1149, 1206, 1245, 1247, 1263, 1304, 1374, 1379, 1398, 1406, 1431, 1482, 1487, 1491, 1493, 1507, 1511, 1521, 1527, 1656, 3030, 3032, 3034, 3041, 3050, 3106, 3110, 3113, 3115, 3119, 3120, 3132, 3137
Zero-point energy: 507.7 kJ/mol
Entropy at 298.15 K (vibrations below 60 cm^-1 counted as 60): 395.3 J/(mol K)
Rotational constants (GHz): 2.952, 1.173, 1.044

CCC1=NOCC1, C5H9NO

Vibrational wavenumbers, cm⁻¹: 78, 136, 202, 213, 302, 412, 477, 623, 721, 784, 861, 898, 912, 970, 1006, 1025, 1047, 1100, 1131, 1197, 1206, 1260, 1298, 1327, 1373, 1416, 1428, 1482, 1488, 1502, 1512, 1523, 1675, 3025, 3041, 3048, 3055, 3056, 3115, 3134, 3136, 3139
Zero-point energy: 360.9 kJ/mol
Entropy at 298.15 K (vibrations below 60 cm^-1 counted as 60): 347.7 J/(mol K)
Rotational constants (GHz): 6.426, 1.854, 1.501